**Reaction enthalpies from bond strengths, computed (isolated molecules, 298.15 K, bond dissociation enthalpies in kcal/mol, machine-learned potential, ±0.6 kcal/mol)**

NC(CCc1ccccc1)CC(F)(F)F + C (methane) -> CC(N)CC(F)(F)F + CCc1ccccc1 (ethylbenzene)
Broken: C-C in NC(CCc1ccccc1)CC(F)(F)F 82.6, C-H in C (methane) 104.7
Formed: C-C in CC(N)CC(F)(F)F 82.6, C-H in CCc1ccccc1 (ethylbenzene) 101.8
ΔH = 187.3 - 184.4 = 2.9 kcal/mol